**Proton affinities (computed, isolated molecules, 298.15 K, ±1.9 kJ/mol)**

**FC1CCN(F)C1**

| ion formed | atom | proton affinity (kJ/mol) |
| --- | --- | --- |
| FC1CC[NH+](F)C1 | N | 851.8 |

**CSC1CNCNC1F**

| ion formed | atom | proton affinity (kJ/mol) |
| --- | --- | --- |
| CSC1C[NH2+]CNC1F | N | 932.1 |
| CSC1CNC[NH2+]C1F | N | 918.9 |
| C[SH+]C1CNCNC1F | S | 838.3 |